# Computed bonds broken and formed (gas phase, 298.15 K, bond dissociation enthalpies in kJ/mol, from a machine-learned potential, ±2 kJ/mol)

CC(=O)c1cc2ccccc2[nH]1 + Cl -> O=C(CCl)c1cc2ccccc2[nH]1 + [H][H]: ΔH 86 kJ/mol
  broken: C-H in CC(=O)c1cc2ccccc2[nH]1 402, Cl-H in Cl 431
  formed: C-Cl in O=C(CCl)c1cc2ccccc2[nH]1 312, H-H in [H][H] 435

O=NOCCC(=O)O + OO -> O=C(O)O + O=NOCCO: ΔH -264 kJ/mol
  broken: C-C in O=NOCCC(=O)O 390, O-O in OO 210
  formed: C-O in O=C(O)O 465, C-O in O=NOCCO 399

CSC1CCC(C#N)CC1 + CCl -> C + N#CC1CCC(SCCl)CC1: ΔH -12 kJ/mol
  broken: H-C in CSC1CCC(C#N)CC1 391, C-Cl in CCl 350
  formed: H-C in C 438, C-Cl in N#CC1CCC(SCCl)CC1 315

ClCCCBr + N -> NBr + CCCCl: ΔH 105 kJ/mol
  broken: Br-C in ClCCCBr 300, N-H in N 449
  formed: Br-N in NBr 218, C-H in CCCCl 426

CC(C)CC(=O)OCC#N + OO -> CC(C)CC(=O)OCO + N#CO: ΔH -225 kJ/mol
  broken: C-C in CC(C)CC(=O)OCC#N 478, O-O in OO 210
  formed: C-O in CC(C)CC(=O)OCO 421, C-O in N#CO 492